**Computed conformers (isolated molecules, atoms numbered as in the SMILES, hydrogens last, machine-learned potential, ±0.4 kJ/mol)**

CC#C[C@H](C=O)/C=C/c1ccc(C)cc1

conformer,shape,energy above the lowest (kJ/mol)
1,C3-C4-C5-O6 136°; C3-C4-C7-C8 9°; C7-C8-C9-C10 -11°,0.00
2,C3-C4-C5-O6 -145°; C3-C4-C7-C8 -5°; C7-C8-C9-C10 -175°,4.00
3,C3-C4-C5-O6 -127°; C3-C4-C7-C8 -117°; C7-C8-C9-C10 -164°,6.61
4,C3-C4-C5-O6 -8°; C3-C4-C7-C8 -133°; C7-C8-C9-C10 -176°,7.84
5,C3-C4-C5-O6 -7°; C3-C4-C7-C8 -133°; C7-C8-C9-C10 -171°,8.03

CC#C[C@H](C=O)/C=C/c1ccc(Cl)cc1

conformer,shape,energy above the lowest (kJ/mol)
1,C3-C4-C5-O6 138°; C3-C4-C7-C8 8°; C7-C8-C9-C10 165°,0.00
2,C3-C4-C5-O6 136°; C3-C4-C7-C8 9°; C7-C8-C9-C10 -13°,0.00
3,C3-C4-C5-O6 -139°; C3-C4-C7-C8 -5°; C7-C8-C9-C10 166°,2.49
4,C3-C4-C5-O6 -127°; C3-C4-C7-C8 -117°; C7-C8-C9-C10 -164°,5.72
5,C3-C4-C5-O6 -127°; C3-C4-C7-C8 -118°; C7-C8-C9-C10 -5°,6.01

CC#C[C@H](C=O)/C=C\c1ccc(Cl)cc1

conformer,shape,energy above the lowest (kJ/mol)
1,C3-C4-C5-O6 133°; C3-C4-C7-C8 -138°; C7-C8-C9-C10 -40°,0.00
2,C3-C4-C5-O6 -130°; C3-C4-C7-C8 -98°; C7-C8-C9-C10 39°,1.33
3,C3-C4-C5-O6 -129°; C3-C4-C7-C8 -100°; C7-C8-C9-C10 -142°,1.35
4,C3-C4-C5-O6 -139°; C3-C4-C7-C8 -41°; C7-C8-C9-C10 -42°,8.23
5,C3-C4-C5-O6 -124°; C3-C4-C7-C8 31°; C7-C8-C9-C10 -125°,10.01